## Computed geometry (gas phase, Å, at the energy minimum)

22
C7H12O3
H 1.823 -0.705 -0.217
H 3.042 1.009 -1.357
O 1.881 1.901 0.185
H 0.767 0.046 1.810
H 0.058 1.706 -0.878
H 0.775 -1.009 -2.319
H -1.772 -0.693 -1.210
H 0.154 -1.536 1.327
H -3.039 -0.040 2.481
C 0.815 -0.288 -0.302
H -1.906 -1.479 2.637
C 2.217 1.691 -1.192
H -1.411 1.085 0.960
C -1.250 0.037 1.187
C 0.155 -0.474 1.069
C 0.125 -1.036 -1.444
H 2.207 2.583 -1.804
C -2.216 -0.610 2.071
C 0.969 1.169 -0.644
O -1.099 -0.456 -1.854
H -0.012 -2.084 -1.162
O -2.282 -0.816 0.655
SMILES: OC[C@H](C[C@@H]1CO1)[C@@H]1CO1

25
C11H8ClF3O2
C -1.121 -3.275 0.770
C -0.786 -0.522 0.846
H -0.102 -0.825 2.857
H -1.518 -0.538 -1.169
Cl -1.336 -4.992 0.724
C 1.542 1.590 -0.398
H 2.602 1.796 -0.345
C -0.579 0.979 0.889
C 0.922 1.701 -1.723
H -1.826 -3.001 -1.234
C -1.274 -1.139 -0.303
C 1.838 2.316 -2.804
C -0.636 -2.680 1.927
H 1.434 1.252 1.658
O -0.198 1.364 -2.029
H -0.398 -3.289 2.786
C 0.879 1.289 0.728
H -1.156 1.441 0.089
F 2.224 3.542 -2.438
H -1.846 1.314 2.325
F 1.233 2.398 -3.973
F 2.939 1.570 -2.946
C -1.444 -2.518 -0.347
O -0.926 1.529 2.154
C -0.468 -1.302 1.958
SMILES: O=C(/C=C\[C@H](O)c1ccc(Cl)cc1)C(F)(F)F

24
C8H12O4
H -2.862 1.458 0.394
O -0.602 0.945 1.658
H 2.948 1.139 -1.964
C -2.773 0.424 0.731
C 2.258 -0.646 -0.880
H -1.379 -0.592 -2.294
H -2.293 1.019 2.751
H -1.753 1.124 -1.715
C 2.508 -0.055 0.476
H 2.690 -0.832 1.215
O 1.400 0.757 0.896
H -1.759 -0.627 2.340
H 1.507 -1.423 -0.935
C -1.767 0.059 -1.523
O 3.444 -0.903 -1.633
H -3.768 0.085 1.030
H 2.037 -0.080 -2.997
C 2.562 0.134 -2.075
O 0.268 -1.131 1.397
H -2.230 -1.499 -0.208
C -2.246 -0.429 -0.380
C 0.341 0.068 1.322
H 3.356 0.621 0.427
C -1.889 0.386 1.967
SMILES: C=CCCOC(=O)OC[C@H]1CO1